## Computed bond dissociation enthalpy by substituent (gas phase, 298.15 K, ±1.8 kJ/mol)

substituent	molecule	product	bond dissociation enthalpy (kJ/mol)
vinyl	C=CCC(O)CO	C=C[CH]C(O)CO + [H]	367
formyl	O=CCC(O)CO	O=C[CH]C(O)CO + [H]	389
acetyl	CC(=O)CC(O)CO	CC(=O)[CH]C(O)CO + [H]	394
methylthio	CSCC(O)CO	CS[CH]C(O)CO + [H]	395
mercapto	OCC(O)CS	OCC(O)[CH]S + [H]	401
methoxy	COCC(O)CO	CO[CH]C(O)CO + [H]	403
carboxy	O=C(O)CC(O)CO	O=C(O)[CH]C(O)CO + [H]	403
carbamoyl	NC(=O)CC(O)CO	NC(=O)[CH]C(O)CO + [H]	404
cyclopropyl	OCC(O)CC1CC1	OCC(O)[CH]C1CC1 + [H]	415
ethyl	CCCC(O)CO	CC[CH]C(O)CO + [H]	416
benzyl	OCC(O)CCc1ccccc1	OCC(O)[CH]Cc1ccccc1 + [H]	417
chloro	OCC(O)CCl	OCC(O)[CH]Cl + [H]	417
isopropyl	CC(C)CC(O)CO	CC(C)[CH]C(O)CO + [H]	419
hydroxymethyl	OCCC(O)CO	OC[CH]C(O)CO + [H]	419
bromo	OCC(O)CBr	OCC(O)[CH]Br + [H]	420
fluoro	OCC(O)CF	OCC(O)[CH]F + [H]	423
aminomethyl	NCCC(O)CO	NC[CH]C(O)CO + [H]	424
acetoxy	CC(=O)OCC(O)CO	CC(=O)O[CH]C(O)CO + [H]	426
H	CC(O)CO	[CH2]C(O)CO + [H]	427
trifluoromethyl	OCC(O)CC(F)(F)F	OCC(O)[CH]C(F)(F)F + [H]	431